Conformers (computed, gas phase, atoms numbered as in the SMILES, hydrogens last, from a machine-learned potential, ±0.1 kcal/mol)

C=C(C)/C=C\[C@@H]1C[C@H]1SC:

conformer: shape | energy above the lowest (kcal/mol)
1: C1-C2-C4-C5 -179°; C4-C5-C6-C7 -149°; C7-C8-S9-C10 143° | 0.00
2: C1-C2-C4-C5 179°; C4-C5-C6-C7 -149°; C7-C8-S9-C10 -74° | 0.50
3: C1-C2-C4-C5 -43°; C4-C5-C6-C7 -163°; C7-C8-S9-C10 -77° | 0.55

C=C(C)/C=C/[C@@H]1C[C@@H]1c1ccccc1:

1: C1-C2-C4-C5 180°; C4-C5-C6-C7 -149°; C7-C8-C9-C10 -141° | 0.00
2: C1-C2-C4-C5 179°; C4-C5-C6-C7 -30°; C7-C8-C9-C10 -11° | 1.26
3: C1-C2-C4-C5 179°; C4-C5-C6-C7 -18°; C7-C8-C9-C10 -155° | 1.57
4: C1-C2-C4-C5 180°; C4-C5-C6-C7 -20°; C7-C8-C9-C10 25° | 1.57